# Bond dissociation enthalpy by substituent (calculated, isolated molecules, 298.15 K, from a machine-learned potential, ±0.6 kcal/mol)

substituent	molecule	product	bond dissociation enthalpy (kcal/mol)
ethynyl	C#CC1CCN(S(C)(=O)=O)C(=O)C1	C#C[C]1CCN(S(C)(=O)=O)C(=O)C1 + [H]	86.8
formyl	CS(=O)(=O)N1CCC(C=O)CC1=O	CS(=O)(=O)N1CC[C](C=O)CC1=O + [H]	88.0
acetyl	CC(=O)C1CCN(S(C)(=O)=O)C(=O)C1	CC(=O)[C]1CCN(S(C)(=O)=O)C(=O)C1 + [H]	89.5
methoxycarbonyl	COC(=O)C1CCN(S(C)(=O)=O)C(=O)C1	COC(=O)[C]1CCN(S(C)(=O)=O)C(=O)C1 + [H]	91.1
methylthio	CSC1CCN(S(C)(=O)=O)C(=O)C1	CS[C]1CCN(S(C)(=O)=O)C(=O)C1 + [H]	91.7
amino	CS(=O)(=O)N1CCC(N)CC1=O	CS(=O)(=O)N1CC[C](N)CC1=O + [H]	92.0
mercapto	CS(=O)(=O)N1CCC(S)CC1=O	CS(=O)(=O)N1CC[C](S)CC1=O + [H]	93.1
nitro	CS(=O)(=O)N1CCC([N+](=O)[O-])CC1=O	CS(=O)(=O)N1CC[C]([N+](=O)[O-])CC1=O + [H]	94.5
cyclopropyl	CS(=O)(=O)N1CCC(C2CC2)CC1=O	CS(=O)(=O)N1CC[C](C2CC2)CC1=O + [H]	96.5
aminomethyl	CS(=O)(=O)N1CCC(CN)CC1=O	CS(=O)(=O)N1CC[C](CN)CC1=O + [H]	97.1
H	CS(=O)(=O)N1CCCCC1=O	CS(=O)(=O)N1CC[CH]CC1=O + [H]	98.0
trifluoromethyl	CS(=O)(=O)N1CCC(C(F)(F)F)CC1=O	CS(=O)(=O)N1CC[C](C(F)(F)F)CC1=O + [H]	99.0

substituent	molecule	product	bond dissociation enthalpy (kcal/mol)
carbamoyl	CSC1CCN(C(N)=O)C(=O)C1	CSC1[CH]CN(C(N)=O)C(=O)C1 + [H]	98.2
tert-butyl	CSC1CCN(C(C)(C)C)C(=O)C1	CSC1[CH]CN(C(C)(C)C)C(=O)C1 + [H]	98.3
formyl	CSC1CCN(C=O)C(=O)C1	CSC1[CH]CN(C=O)C(=O)C1 + [H]	98.5
carboxy	CSC1CCN(C(=O)O)C(=O)C1	CSC1[CH]CN(C(=O)O)C(=O)C1 + [H]	98.8
acetoxy	CSC1CCN(OC(C)=O)C(=O)C1	CSC1[CH]CN(OC(C)=O)C(=O)C1 + [H]	99.1
methylsulfonyl	CSC1CCN(S(C)(=O)=O)C(=O)C1	CSC1[CH]CN(S(C)(=O)=O)C(=O)C1 + [H]	99.1
isopropyl	CSC1CCN(C(C)C)C(=O)C1	CSC1[CH]CN(C(C)C)C(=O)C1 + [H]	99.2
nitro	CSC1CCN([N+](=O)[O-])C(=O)C1	CSC1[CH]CN([N+](=O)[O-])C(=O)C1 + [H]	99.6
methoxy	CON1CCC(SC)CC1=O	CON1C[CH]C(SC)CC1=O + [H]	99.9
bromo	CSC1CCN(Br)C(=O)C1	CSC1[CH]CN(Br)C(=O)C1 + [H]	100.0
fluoro	CSC1CCN(F)C(=O)C1	CSC1[CH]CN(F)C(=O)C1 + [H]	100.1
hydroxy	CSC1CCN(O)C(=O)C1	CSC1[CH]CN(O)C(=O)C1 + [H]	100.7